# Bonds broken and formed (calculated, isolated molecules, 298.15 K, bond dissociation enthalpies in kcal/mol, ±0.6 kcal/mol)

CC(=O)ON1CCOC(O)C1 + hydrogen peroxide, OO -> OC1CN(O)CCO1 + peracetic acid, CC(=O)OO; broken N-O in CC(=O)ON1CCOC(O)C1 55.1, O-O in hydrogen peroxide, OO 50.1; formed N-O in OC1CN(O)CCO1 63.3, O-O in peracetic acid, CC(=O)OO 45.8; ΔH 105.2 - 109.1 = -3.9 kcal/mol